Conformers of C#CC[C@](O)(C#N)COC (computed, isolated molecules, atoms numbered as in the SMILES, hydrogens last, ±0.4 kJ/mol):

conformer	shape	ΔE (kJ/mol)
1	C2-C3-C4-O5 -178°; C3-C4-O5-H14 165°; C3-C4-C8-O9 -170°; C4-C8-O9-C10 -178°; hydrogen bond O5-H···O9 2.16 Å	0.00
2	C2-C3-C4-O5 55°; C3-C4-O5-H14 -52°; C3-C4-C8-O9 56°; C4-C8-O9-C10 174°	2.51
3	C2-C3-C4-O5 178°; C3-C4-O5-H14 83°; C3-C4-C8-O9 -66°; C4-C8-O9-C10 -178°; hydrogen bond O5-H···O9 2.15 Å	2.55
4	C2-C3-C4-O5 55°; C3-C4-O5-H14 -48°; C3-C4-C8-O9 -51°; C4-C8-O9-C10 -174°	6.14
5	C2-C3-C4-O5 64°; C3-C4-O5-H14 166°; C3-C4-C8-O9 -171°; C4-C8-O9-C10 -180°; hydrogen bond O5-H···O9 2.18 Å	7.66

19
C#CC[C@](O)(C#N)COC conformer 1, 0.00 kJ/mol
C -1.738 2.843 0.005
C -1.341 1.969 -0.723
C -0.856 0.889 -1.576
C -0.482 -0.372 -0.793
O -0.000 -1.291 -1.742
C -1.683 -0.920 -0.114
N -2.622 -1.346 0.409
C 0.592 -0.086 0.249
O 1.021 -1.336 0.728
C 1.993 -1.211 1.747
H -2.099 3.615 0.638
H -1.612 0.618 -2.311
H 0.036 1.201 -2.120
H 0.452 -1.984 -1.247
H 0.189 0.534 1.054
H 1.417 0.446 -0.239
H 2.275 -2.215 2.046
H 2.874 -0.678 1.381
H 1.584 -0.676 2.607

19
C#CC[C@](O)(C#N)COC conformer 2, 2.51 kJ/mol
C 3.767 -0.338 -0.087
C 2.649 0.090 -0.215
C 1.263 0.543 -0.292
C 0.334 -0.438 0.439
O 0.747 -0.648 1.768
C 0.296 -1.726 -0.297
N 0.274 -2.738 -0.855
C -1.074 0.131 0.540
O -1.517 0.441 -0.753
C -2.869 0.846 -0.755
H 4.761 -0.705 -0.007
H 1.161 1.514 0.195
H 0.941 0.645 -1.326
H 1.680 -0.891 1.751
H -1.029 1.022 1.176
H -1.723 -0.607 1.020
H -3.132 1.081 -1.781
H -3.014 1.732 -0.131
H -3.516 0.045 -0.389

19
C#CC[C@](O)(C#N)COC conformer 3, 2.55 kJ/mol
C -1.684 0.501 2.622
C -1.640 -0.036 1.545
C -1.539 -0.694 0.247
C -0.105 -1.140 -0.099
O -0.108 -1.808 -1.341
C 0.386 -2.092 0.914
N 0.779 -2.810 1.730
C 0.857 0.046 -0.149
O 0.441 0.828 -1.243
C 1.285 1.945 -1.443
H -1.739 0.964 3.576
H -2.177 -1.576 0.216
H -1.859 -0.016 -0.544
H -0.073 -1.112 -2.008
H 1.876 -0.323 -0.301
H 0.810 0.611 0.786
H 0.896 2.494 -2.294
H 2.309 1.627 -1.650
H 1.284 2.592 -0.562

19
C#CC[C@](O)(C#N)COC conformer 4, 6.14 kJ/mol
C 0.292 3.351 -1.648
C 0.198 2.162 -1.480
C 0.080 0.739 -1.177
C 0.453 0.464 0.289
O -0.314 1.246 1.168
C 1.899 0.733 0.492
N 3.029 0.925 0.650
C 0.212 -0.998 0.649
O -1.085 -1.352 0.260
C -1.411 -2.658 0.683
H 0.383 4.394 -1.825
H -0.946 0.404 -1.315
H 0.725 0.154 -1.834
H -0.295 2.155 0.849
H 0.345 -1.105 1.731
H 0.958 -1.622 0.143
H -1.378 -2.735 1.773
H -2.419 -2.864 0.338
H -0.724 -3.393 0.255